# Computed electron affinities of radicals (isolated molecules, 298.15 K, ±0.5 kcal/mol)

{"radical": "CN(C)[CH]C(=O)N(C)CO", "anion": "CN(C)[CH-]C(=O)N(C)CO", "electron_affinity_kcal_per_mol": 31.4}
{"radical": "CN(C)CC(=O)N(C)C[O]", "anion": "CN(C)CC(=O)N(C)C[O-]", "electron_affinity_kcal_per_mol": 59.0}